Computed conformers (isolated molecules, atoms numbered as in the SMILES, hydrogens last, from a machine-learned potential, ±0.4 kJ/mol)

OB(O)OCc1cccs1

conformer	shape	ΔE (kJ/mol)
1	H11-O1-B2-O3 179°; O1-B2-O3-H12 0°; O1-B2-O4-C5 175°; B2-O4-C5-C6 -86°; O4-C5-C6-C7 99°	0.00
2	H11-O1-B2-O3 168°; O1-B2-O3-H12 -4°; O1-B2-O4-C5 -8°; B2-O4-C5-C6 64°; O4-C5-C6-C7 -130°	11.51

17
OB(O)OCc1cccs1 conformer 1, 0.00 kJ/mol
O -3.065 -0.583 -1.496
B -1.897 -0.960 -0.895
O -1.930 -1.519 0.351
O -0.716 -0.790 -1.551
C 0.512 -1.093 -0.888
C 1.003 0.065 -0.085
C 0.868 0.262 1.262
C 1.410 1.501 1.697
C 1.946 2.222 0.667
S 1.794 1.401 -0.825
H -2.909 -0.189 -2.354
H -2.827 -1.584 0.680
H 0.380 -1.949 -0.228
H 1.220 -1.357 -1.670
H 0.385 -0.458 1.906
H 1.404 1.842 2.720
H 2.421 3.187 0.709

17
OB(O)OCc1cccs1 conformer 2, 11.51 kJ/mol
O 0.963 1.148 -1.596
B 0.650 2.134 -0.698
O 1.343 3.304 -0.731
O -0.337 2.051 0.248
C -1.251 0.971 0.260
C -0.606 -0.354 0.528
C -0.746 -1.511 -0.192
C -0.002 -2.595 0.351
C 0.692 -2.232 1.469
S 0.443 -0.585 1.869
H 0.570 0.296 -1.395
H 2.042 3.272 -1.384
H -1.977 1.205 1.036
H -1.786 0.904 -0.690
H -1.369 -1.581 -1.073
H 0.025 -3.587 -0.072
H 1.347 -2.838 2.070

N[C@@H]1C[C@@H]2CC[C@@H](CC[C@@H](CCl)C3CCNCC3)CC[C@H]2[C@H](N)C1

conformer	shape	ΔE (kJ/mol)
1	H25-N1-C2-C3 178°; C6-C7-C8-C9 -175°; C7-C8-C9-C10 54°; C8-C9-C10-C11 51°; C9-C10-C11-Cl12 65°; N1 on C2 equatorial; C5 on C4 equatorial; C20 on C21 equatorial; N23 on C22 equatorial; C10 on C13 equatorial	0.00
2	H25-N1-C2-C3 179°; C6-C7-C8-C9 -63°; C7-C8-C9-C10 -179°; C8-C9-C10-C11 135°; C9-C10-C11-Cl12 -64°; N1 on C2 equatorial; C5 on C4 equatorial; C20 on C21 equatorial; N23 on C22 equatorial; C10 on C13 equatorial	11.05
3	H25-N1-C2-C3 61°; C6-C7-C8-C9 -164°; C7-C8-C9-C10 177°; C8-C9-C10-C11 65°; C9-C10-C11-Cl12 -90°; N1 on C2 equatorial; C5 on C4 equatorial; C20 on C21 equatorial; N23 on C22 equatorial; C10 on C13 equatorial	11.61
4	H25-N1-C2-C3 178°; C6-C7-C8-C9 -61°; C7-C8-C9-C10 -164°; C8-C9-C10-C11 172°; C9-C10-C11-Cl12 -63°; N1 on C2 equatorial; C5 on C4 equatorial; C20 on C21 equatorial; N23 on C22 equatorial; C10 on C13 equatorial	12.80
5	H25-N1-C2-C3 63°; C6-C7-C8-C9 -55°; C7-C8-C9-C10 -173°; C8-C9-C10-C11 -64°; C9-C10-C11-Cl12 -57°	20.45

N#CC/C=C/[C@@H]1C[C@@H]1CCO

conformer	shape	ΔE (kJ/mol)
1	C2-C3-C4-C5 2°; C4-C5-C6-C7 -148°; C7-C8-C9-C10 91°; C8-C9-C10-O11 -63°; C9-C10-O11-H24 52°	0.00
2	C2-C3-C4-C5 0°; C4-C5-C6-C7 -149°; C7-C8-C9-C10 87°; C8-C9-C10-O11 62°; C9-C10-O11-H24 -179°	0.16
3	C2-C3-C4-C5 1°; C4-C5-C6-C7 -147°; C7-C8-C9-C10 -147°; C8-C9-C10-O11 -58°; C9-C10-O11-H24 72°	0.33
4	C2-C3-C4-C5 -3°; C4-C5-C6-C7 -17°; C7-C8-C9-C10 -153°; C8-C9-C10-O11 -62°; C9-C10-O11-H24 177°	2.54
5	C2-C3-C4-C5 86°; C4-C5-C6-C7 -171°; C7-C8-C9-C10 -166°; C8-C9-C10-O11 59°; C9-C10-O11-H24 80°	5.13

N#CC/C=C/[C@@H]1C[C@H]1CCO

conformer	shape	ΔE (kJ/mol)
1	C2-C3-C4-C5 119°; C4-C5-C6-C7 -151°; C7-C8-C9-C10 154°; C8-C9-C10-O11 -63°; C9-C10-O11-H24 66°	0.00
2	C2-C3-C4-C5 0°; C4-C5-C6-C7 94°; C7-C8-C9-C10 -87°; C8-C9-C10-O11 64°; C9-C10-O11-H24 -54°	4.98
3	C2-C3-C4-C5 -122°; C4-C5-C6-C7 97°; C7-C8-C9-C10 150°; C8-C9-C10-O11 60°; C9-C10-O11-H24 -177°	5.01
4	C2-C3-C4-C5 -1°; C4-C5-C6-C7 83°; C7-C8-C9-C10 143°; C8-C9-C10-O11 57°; C9-C10-O11-H24 -74°	6.54
5	C2-C3-C4-C5 120°; C4-C5-C6-C7 45°; C7-C8-C9-C10 158°; C8-C9-C10-O11 -62°; C9-C10-O11-H24 58°	7.41